Molecules relaxed and distorted: calculated positions (Å); atoms in the order of the SMILES, hydrogens last

CO[C@@H]1O[C@H]1CCO

5.486 eV higher:
18
positions
C -0.737 -0.694 -2.992
O -0.781 -1.195 -1.803
C -0.694 -0.106 -0.798
O 0.679 0.248 -0.727
C 0.129 -0.704 0.298
C -0.173 0.094 1.713
C 0.943 0.761 2.458
O 1.456 1.898 1.726
H -1.597 -0.032 -3.209
H -0.899 -1.466 -3.838
H 0.105 -0.174 -3.279
H -1.407 0.481 -0.794
H 0.603 -1.570 0.551
H -0.715 -0.556 2.299
H -0.841 1.020 1.440
H 0.843 0.745 3.371
H 1.993 -0.180 2.358
H 1.496 1.297 0.679

Relaxed:
18
positions
C -0.781 -0.686 -3.076
O -0.747 -1.232 -1.764
C -0.646 -0.257 -0.815
O 0.649 0.298 -0.606
C 0.058 -0.556 0.419
C -0.249 0.113 1.726
C 1.015 0.629 2.398
O 1.563 1.744 1.723
H -1.628 -0.005 -3.188
H -0.896 -1.520 -3.760
H 0.145 -0.154 -3.294
H -1.438 0.487 -0.837
H 0.539 -1.526 0.465
H -0.742 -0.612 2.378
H -0.932 0.949 1.570
H 0.791 0.964 3.409
H 1.750 -0.181 2.472
H 1.549 1.549 0.781

CC(=O)C[C@@H]1CC[C@@H]1OC(C)=O

Relaxed:
26
positions
C 3.440 -0.695 -0.412
C 2.419 0.414 -0.402
O 2.724 1.566 -0.618
C 0.990 0.001 -0.115
C 0.024 1.164 -0.151
C 0.115 2.083 1.094
C -1.067 1.302 1.720
C -1.400 0.800 0.319
O -1.810 -0.570 0.287
C -2.079 -1.056 -0.938
C -2.524 -2.486 -0.866
O -1.961 -0.408 -1.947
H 3.194 -1.416 -1.192
H 4.430 -0.287 -0.588
H 3.421 -1.231 0.538
H 0.973 -0.506 0.855
H 0.712 -0.759 -0.851
H 0.079 1.657 -1.118
H 1.058 2.080 1.632
H -0.151 3.111 0.856
H -1.834 1.856 2.254
H -0.719 0.480 2.344
H -2.148 1.404 -0.191
H -3.387 -2.571 -0.210
H -2.770 -2.840 -1.861
H -1.726 -3.094 -0.440

0.504 eV higher:
26
positions
C 3.424 -0.684 -0.395
C 2.398 0.431 -0.403
O 2.713 1.555 -0.613
C 1.024 -0.004 -0.115
C 0.050 1.161 -0.132
C 0.098 2.078 1.091
C -1.058 1.273 1.687
C -1.436 0.820 0.343
O -1.792 -0.543 0.288
C -2.097 -1.058 -0.924
C -2.501 -2.464 -0.841
O -1.968 -0.425 -1.951
H 3.184 -1.434 -1.190
H 4.440 -0.266 -0.608
H 3.418 -1.281 0.518
H 0.964 -0.496 0.868
H 0.726 -0.774 -0.889
H 0.113 1.654 -1.151
H 1.078 2.057 1.650
H -0.154 3.153 0.862
H -1.846 1.824 2.243
H -0.689 0.509 2.345
H -2.135 1.448 -0.164
H -3.399 -2.572 -0.166
H -2.767 -2.858 -1.855
H -1.715 -3.111 -0.466